Isomers (calculated, isolated molecules, 298.15 K)

C9H8OS (±2 kJ/mol):

isomer,ΔH relative to the lowest isomer listed (kJ/mol)
SC#CCOc1ccccc1,189
SC=C=COc1ccccc1,182
C#CCC(=O)Cc1cccs1,162
CC(=O)C=C=Cc1cccs1,124
O=CC(=S)Cc1ccccc1,45
CSc1ccc2ccoc2c1,0

C8H14O4S (±1 kJ/mol):

isomer,ΔH relative to the lowest isomer listed (kJ/mol)
CCO[C@H]1O[C@@H](C(=O)OC)CCS1,2
CCO[C@H]1O[C@H](C(=O)OC)CCS1,0